# Calculated deprotonation enthalpies (isolated molecules, 298.15 K, ±0.5 kcal/mol)

## O=C(O)CC=C=CC[N+](=O)[O-]

ion formed	atom	deprotonation enthalpy (kcal/mol)
O=C(O)CC=C=C[CH-][N+](=O)[O-]	C	330.1
O=C([O-])CC=C=CC[N+](=O)[O-]	O	334.0
O=C(O)[CH-]C=C=CC[N+](=O)[O-]	C	343.8

## O=C(O)CCC=C=CB(O)O

ion formed	atom	deprotonation enthalpy (kcal/mol)
O=C([O-])CCC=C=CB(O)O	O	330.7
O=C(O)[CH-]CC=C=CB(O)O	C	351.9
O=C(O)CCC=C=CB([O-])O	O	351.9

## O=C(O)CCC=C=CCO

ion formed	atom	deprotonation enthalpy (kcal/mol)
O=C([O-])CCC=C=CCO	O	334.6
O=C(O)[CH-]CC=C=CCO	C	356.0

## O=CCC=C=C[N+](=O)[O-]

ion formed	atom	deprotonation enthalpy (kcal/mol)
O=C[CH-]C=C=C[N+](=O)[O-]	C	331.0